Electron affinities of radicals, computed (isolated molecules, 298.15 K, ±0.5 kcal/mol)

radical: anion, electron affinity (kcal/mol)
CC(C)C1C[N]C(=O)C1: CC(C)C1C[N-]C(=O)C1, 59.9
CC(C)C1[CH]C(=O)NC1: CC(C)C1[CH-]C(=O)NC1, 35.5